Geometry and vibrations, calculated (isolated molecules, Å, at the energy minimum):

**CC(=O)C/C=C(\O)CC(=O)O, C7H10O4**

Frequencies (harmonic, cm-1): 34, 36, 66, 76, 137, 147, 184, 233, 292, 356, 385, 395, 525, 528, 556, 592, 651, 664, 687, 732, 758, 820, 864, 899, 943, 955, 1040, 1049, 1075, 1158, 1177, 1213, 1222, 1266, 1314, 1324, 1384, 1403, 1406, 1448, 1459, 1469, 1484, 1488, 1727, 1750, 1825, 3044, 3048, 3073, 3115, 3119, 3124, 3169, 3208, 3568, 3770
Zero-point energy: 105.0 kcal/mol
Entropy at 298.15 K (vibrations below 60 cm^-1 counted as 60): 452.8 J/(mol K)
Rotational constants (GHz): 2.157, 0.573, 0.541

21
CC(=O)C/C=C(\O)CC(=O)O C7H10O4
C -0.2240 0.0085 2.1701
H -0.5722 0.4637 -2.6897
C -0.9942 1.0451 1.3796
C -0.9775 -1.1688 2.7111
H 2.0344 -1.6900 -3.8412
O 1.6385 -0.8162 -3.7322
C 0.2829 0.7819 -0.7569
C 0.4091 0.5141 -2.2184
O 0.9812 0.1223 2.3063
O 1.4780 1.1064 -0.2135
H -1.6860 -0.8286 3.4672
H -1.7611 0.4236 -0.6315
H 0.9673 1.3160 -2.6999
H -1.5546 -1.6274 1.9079
H -0.2920 -1.8917 3.1404
H -0.5532 2.0202 1.5953
C -0.8772 0.7237 -0.0898
O 1.1723 -1.7302 -1.7402
C 1.1092 -0.7960 -2.4910
H -2.0404 1.0600 1.6774
H 1.4595 0.9635 0.7492

**C#CCOC(=O)O, C4H4O3**

Frequencies (harmonic, cm-1): 62, 87, 226, 282, 330, 467, 555, 593, 646, 689, 695, 806, 900, 961, 1046, 1114, 1224, 1315, 1389, 1445, 1487, 1827, 2187, 3094, 3152, 3464, 3820
Zero-point energy: 48.4 kcal/mol
Entropy at 298.15 K (vibrations below 60 cm^-1 counted as 60): 349.0 J/(mol K)
Rotational constants (GHz): 5.970, 1.670, 1.574

11
C#CCOC(=O)O C4H4O3
C -2.2588 1.1783 -0.3404
C -1.5346 0.2210 -0.2520
O 1.5295 0.3254 -0.9337
H 3.0681 0.6888 0.7313
H -1.1969 -1.7750 0.3138
O 0.4315 -0.6910 0.7631
O 2.3515 0.2129 1.1636
C -0.6618 -0.9422 -0.1316
C 1.4402 -0.0150 0.2138
H -0.2759 -1.2291 -1.1067
H -2.8928 2.0259 -0.4211

**N#Cc1c(SC(=O)CCl)cccc1[C@H](O)[C@H]1CC[C@H]2OCO[C@H]12, C16H16ClNO4S**

Frequencies (harmonic, cm-1): 20, 27, 35, 40, 58, 60, 70, 83, 100, 109, 132, 137, 161, 179, 200, 231, 259, 286, 293, 327, 332, 352, 377, 407, 416, 438, 460, 490, 509, 532, 554, 569, 584, 600, 611, 642, 665, 713, 730, 760, 779, 794, 816, 822, 878, 909, 929, 930, 943, 949, 977, 1004, 1007, 1039, 1068, 1085, 1092, 1107, 1113, 1139, 1158, 1166, 1169, 1174, 1188, 1191, 1195, 1222, 1225, 1237, 1242, 1269, 1275, 1285, 1300, 1305, 1311, 1320, 1349, 1380, 1402, 1408, 1415, 1429, 1452, 1453, 1470, 1490, 1494, 1518, 1548, 1614, 1631, 1751, 2276, 2975, 2990, 3016, 3044, 3056, 3072, 3080, 3092, 3109, 3123, 3140, 3166, 3192, 3205, 3213, 3830
Zero-point energy: 188.1 kcal/mol
Entropy at 298.15 K (vibrations below 60 cm^-1 counted as 60): 655.5 J/(mol K)
Rotational constants (GHz): 0.390, 0.132, 0.117

39
N#Cc1c(SC(=O)CCl)cccc1[C@H](O)[C@H]1CC[C@H]2OCO[C@H]12 C16H16ClNO4S
C 1.2102 2.1722 1.0235
H 0.1678 1.5407 4.1904
H -0.7722 -0.8383 -1.7663
O 2.4497 1.4981 -1.4320
C -1.8665 0.5736 -2.8961
C 0.5619 -0.1271 1.2648
H -3.2822 -1.2307 -0.9391
H -0.8301 -0.8023 -4.1793
H 1.0152 3.3912 2.7741
H 1.5926 2.9703 0.4036
H -2.0759 1.6510 -2.8758
C 1.3641 0.6889 -1.0041
C 0.4226 0.8423 -3.4006
S -0.4159 -1.1840 3.6247
C 0.8154 -3.5996 4.3011
C 0.3796 -1.4375 0.7111
O -3.0610 -0.1459 -2.6628
O 2.0905 -1.9469 3.1998
H -4.0271 0.4082 -0.8961
C 0.1757 1.0728 -1.8673
H -0.0627 2.1210 -1.6717
C -1.0570 0.2212 -1.6921
C 1.0245 -2.2365 3.6726
C 0.2444 0.1026 2.6127
C 1.0545 0.9065 0.4620
H 0.7055 -4.3163 3.4903
H 1.2456 0.1431 -3.5419
H 3.2405 1.2125 -0.9685
C -0.9025 0.2724 -4.0198
C -3.1780 -0.1847 -1.2310
H -1.1537 0.7469 -4.9644
Cl -0.6164 -3.7160 5.3365
O -2.0001 0.3817 -0.6524
N 0.2421 -2.4910 0.2488
H 0.7180 1.7749 -3.8736
H 1.5918 -0.3691 -1.1731
H 1.6945 -3.8422 4.8887
C 0.4078 1.3713 3.1510
C 0.8868 2.4046 2.3524

**N#Cc1c(SC(=O)CCl)cccc1[C@H](O)[C@H]1CC[C@H]2OCO[C@@H]12, C16H16ClNO4S**

Frequencies (harmonic, cm-1): 24, 28, 37, 49, 54, 60, 72, 78, 118, 131, 142, 170, 188, 202, 228, 240, 250, 296, 322, 349, 359, 390, 400, 408, 428, 482, 507, 524, 555, 570, 574, 588, 596, 605, 633, 696, 726, 733, 764, 794, 796, 820, 823, 831, 840, 876, 911, 918, 935, 946, 972, 981, 1009, 1013, 1046, 1061, 1083, 1098, 1105, 1125, 1138, 1149, 1170, 1180, 1194, 1197, 1202, 1223, 1227, 1250, 1262, 1285, 1287, 1292, 1304, 1312, 1323, 1341, 1347, 1353, 1358, 1381, 1396, 1424, 1453, 1460, 1471, 1484, 1496, 1507, 1547, 1612, 1631, 1755, 2272, 2987, 2996, 3041, 3049, 3061, 3069, 3075, 3091, 3118, 3126, 3142, 3166, 3193, 3210, 3227, 3744
Zero-point energy: 188.9 kcal/mol
Entropy at 298.15 K (vibrations below 60 cm^-1 counted as 60): 641.6 J/(mol K)
Rotational constants (GHz): 0.521, 0.103, 0.096

39
N#Cc1c(SC(=O)CCl)cccc1[C@H](O)[C@H]1CC[C@H]2OCO[C@@H]12 C16H16ClNO4S
C -0.0132 -0.0785 1.1948
H -1.4701 3.1546 4.1957
H -2.5861 0.9733 1.3548
H 0.7408 2.8735 1.0730
S 1.4795 -2.6063 -3.2023
O -0.3150 2.2852 2.7485
H -1.0654 4.4269 0.6405
C 0.6417 -1.3824 -0.8666
C -0.5113 -3.4000 -1.5161
H -0.1384 1.3123 -0.4239
H -1.7930 -2.1096 1.3530
C -0.2444 2.4815 1.3284
Cl 3.8879 -3.1357 -5.0389
C -1.1693 -2.2072 0.4780
C -1.4070 3.4666 1.0298
O -2.0267 3.6556 2.3027
H 4.6737 -1.7983 -3.2754
H -3.3856 3.0489 0.2622
C 0.4826 -2.4595 -1.7525
C -1.0231 3.4017 3.2377
C 4.2616 -2.8031 -3.3398
H -2.1061 -4.0021 -0.2201
C 1.6623 -0.4047 -1.1119
N 2.4702 0.4057 -1.2952
O 3.2154 -2.9981 -1.2321
H 1.0607 0.0762 1.3560
C -1.3358 -3.2670 -0.4039
H -0.3431 4.2586 3.3248
C 3.0630 -2.8581 -2.4146
C -2.1093 1.2499 0.4146
C -2.3593 2.7255 0.1022
H -0.6264 0.4066 2.9393
O -0.6445 -0.4030 2.4147
C -0.5877 1.1990 0.5670
H -2.4750 0.5801 -0.3617
H -2.0900 2.9391 -0.9338
C -0.1808 -1.2519 0.2590
H -0.6268 -4.2314 -2.1959
H 4.9939 -3.5240 -2.9921